# Bonds broken and formed, computed (isolated molecules, 298.15 K, bond dissociation enthalpies in kcal/mol, ±0.5 kcal/mol)

ClC1CCCCC1 + Br -> ClC1CCC(Br)CC1 + [H][H]: ΔH 10.1 kcal/mol
  broken: C-H in ClC1CCCCC1 99.3, Br-H in Br 87.2
  formed: C-Br in ClC1CCC(Br)CC1 72.3, H-H in [H][H] 104.1

N#Cc1cc(F)c(O)o1 + [H][H] -> F + N#Cc1ccc(O)o1: ΔH -28.9 kcal/mol
  broken: F-C in N#Cc1cc(F)c(O)o1 125.7, H-H in [H][H] 104.1
  formed: F-H in F 136.3, C-H in N#Cc1ccc(O)o1 122.4

Sc1cc(Br)ccn1 + [H][H] -> Br + Sc1ccccn1: ΔH -14.2 kcal/mol
  broken: Br-C in Sc1cc(Br)ccn1 81.1, H-H in [H][H] 104.1
  formed: Br-H in Br 87.2, C-H in Sc1ccccn1 112.2

C#CCCCCSC + CCl -> C + C#CCCCC(Cl)SC: ΔH -6.3 kcal/mol
  broken: H-C in C#CCCCCSC 92.7, C-Cl in CCl 83.6
  formed: H-C in C 104.7, C-Cl in C#CCCCC(Cl)SC 77.9

COC=COC(C)=O + OO -> CC(=O)O + COC=COO: ΔH -4.2 kcal/mol
  broken: C-O in COC=COC(C)=O 67.7, O-O in OO 50.1
  formed: C-O in CC(=O)O 109.3, O-O in COC=COO 12.7

C[Si](C)(C)CC=S + [H][H] -> C=S + C[Si](C)(C)C: ΔH -2.9 kcal/mol
  broken: C-C in C[Si](C)(C)CC=S 86.4, H-H in [H][H] 104.1
  formed: C-H in C=S 92.0, C-H in C[Si](C)(C)C 101.4